Enthalpies of homolysis, computed (isolated molecules, 298.15 K, some bonds left out, ±0.03 eV):

**Cc1[nH]cc(N(N)C(C)(C)C)c1C#N**

bond,radicals formed,enthalpy of homolysis (eV)
N-N,Cc1[nH]cc([N]C(C)(C)C)c1C#N + [NH2],2.190
N-H,Cc1[nH]cc(N([NH])C(C)(C)C)c1C#N + [H],3.421
N-H,CC1=C(C#N)C(N(N)C(C)(C)C)=C[N]1 + [H],3.557
C-C,C[C](C)N(N)c1c[nH]c(C)c1C#N + [CH3],3.562
C-N,Cc1[nH]c[c]c1C#N + CC(C)(C)[N]N,3.652
C-H,[CH2]c1[nH]cc(N(N)C(C)(C)C)c1C#N + [H],3.768
C-H,[CH2]C(C)(C)N(N)c1c[nH]c(C)c1C#N + [H],4.353
C-H,Cc1[nH][c]c(N(N)C(C)(C)C)c1C#N + [H],4.859
C-C,[CH3] + CC(C)(C)N(N)c1c[nH][c]c1C#N,4.865
C-C,Cc1[c]c(N(N)C(C)(C)C)c[nH]1 + [C]#N,6.174

**C=CCCCCC(=O)O**

bond,radicals formed,enthalpy of homolysis (eV)
C-C,[CH2]C=C + [CH2]CCC(=O)O,3.243
C-H,C=C[CH]CCCC(=O)O + [H],3.713
C-C,[CH2]CCC=C + [CH2]C(=O)O,3.740
C-C,[CH2]CC=C + [CH2]CC(=O)O,3.886
C-C,[CH2]CCCC=C + O=[C]O,4.046
C-H,C=CCCC[CH]C(=O)O + [H],4.078
C-H,C=CC[CH]CCC(=O)O + [H],4.322
C-H,C=CCC[CH]CC(=O)O + [H],4.324
C-C,[CH]=C + [CH2]CCCC(=O)O,4.349
C-H,C=[C]CCCCC(=O)O + [H],4.674
C-O,C=CCCCC[C]=O + [OH],4.749
O-H,C=CCCCCC([O])=O + [H],4.754
C-H,[CH]=CCCCCC(=O)O + [H],4.829

**C=CC(OC(=O)CC1CO1)C1CCC1**

bond,radicals formed,enthalpy of homolysis (eV)
C-C,C=C[CH]OC(=O)CC1CO1 + [CH]1CCC1,3.291
C-O,C=C[CH]C1CCC1 + [O]C(=O)CC1CO1,3.324
C-H,C=C[C](OC(=O)CC1CO1)C1CCC1 + [H],3.670
C-C,C=CC(O[C]=O)C1CCC1 + [CH2]C1CO1,3.891
C-C,[CH2]C(=O)OC(C=C)C1CCC1 + [CH]1CO1,3.994
C-H,C=CC(OC(=O)[CH]C1CO1)C1CCC1 + [H],4.032
C-C,[CH]=C + O=C(CC1CO1)O[CH]C1CCC1,4.261
C-H,C=CC(OC(=O)CC1CO1)[C]1CCC1 + [H],4.298
C-H,C=CC(OC(=O)CC1CO1)C1C[CH]C1 + [H],4.327
C-H,C=CC(OC(=O)CC1CO1)C1[CH]CC1 + [H],4.337
C-O,C=CC([O])C1CCC1 + O=[C]CC1CO1,4.353
C-H,C=CC(OC(=O)C[C]1CO1)C1CCC1 + [H],4.440
C-H,C=CC(OC(=O)CC1[CH]O1)C1CCC1 + [H],4.487
C-H,C=[C]C(OC(=O)CC1CO1)C1CCC1 + [H],4.749
C-H,[CH]=CC(OC(=O)CC1CO1)C1CCC1 + [H],4.836